**Bond strengths of CC(=O)CCC(N)C(F)(F)F, computed (isolated molecules, 298.15 K, ±0.02 eV)**

bond,radicals formed,bond dissociation enthalpy (eV)
C-C,[CH3] + NC(CC[C]=O)C(F)(F)F,3.708
C-C,C[C]=O + [CH2]CC(N)C(F)(F)F,3.684
C-C,[CH2]C(C)=O + [CH2]C(N)C(F)(F)F,3.739
C-C,[CH2]CC(C)=O + N[CH]C(F)(F)F,3.676
C-N,CC(=O)CC[CH]C(F)(F)F + [NH2],3.864
C-C,CC(=O)CC[CH]N + F[C](F)F,4.088
C-F,CC(=O)CCC(N)[C](F)F + [F],5.540
C-H,[CH2]C(=O)CCC(N)C(F)(F)F + [H],4.202
C-H,CC(=O)[CH]CC(N)C(F)(F)F + [H],4.040
C-H,CC(=O)C[CH]C(N)C(F)(F)F + [H],4.378
C-H,CC(=O)CC[C](N)C(F)(F)F + [H],3.937
N-H,CC(=O)CCC([NH])C(F)(F)F + [H],4.467